## Computed enthalpies of isomers of C7H17NOSi (isolated molecules, 298.15 K, from a machine-learned potential, ±0.2 kcal/mol)

isomer,ΔH relative to the lowest isomer listed (kcal/mol)
CN(C)[C@@H]1O[C@H]1[Si](C)(C)C,0.0
CN(C)[C@@H]1O[C@@H]1[Si](C)(C)C,0.4